Relaxed molecules: calculated positions (Å); atoms in the order of the SMILES, hydrogens last

CC(C)/C(=C/P(C)C)C1CC1

30
CC(C)/C(=C/P(C)C)C1CC1
C -0.752 0.949 2.474
C 0.512 0.971 1.627
C 1.692 0.411 2.424
C 0.398 0.248 0.302
C -0.682 -0.466 -0.050
P -0.843 -1.449 -1.573
C -2.283 -0.575 -2.320
C -1.758 -2.871 -0.846
C 1.606 0.336 -0.581
C 2.208 1.674 -0.917
C 1.511 0.870 -1.979
H -1.005 -0.069 2.773
H -1.604 1.370 1.941
H -0.597 1.532 3.381
H 0.746 2.015 1.397
H 2.622 0.472 1.860
H 1.514 -0.636 2.677
H 1.821 0.967 3.353
H -1.531 -0.502 0.627
H -2.669 -1.165 -3.152
H -3.083 -0.419 -1.595
H -1.965 0.392 -2.709
H -1.085 -3.455 -0.219
H -2.609 -2.544 -0.245
H -2.119 -3.515 -1.648
H 2.321 -0.465 -0.443
H 3.284 1.754 -0.954
H 1.700 2.557 -0.555
H 0.543 1.220 -2.306
H 2.105 0.395 -2.745

Bonds of each atom but hydrogen, with their lengths:
C1: C2 1.522, H12 1.091, H13 1.090, H14 1.089
C2: C1 1.522, C3 1.530, C4 1.514, H15 1.094
C3: C2 1.530, H16 1.089, H17 1.092, H18 1.090
C4: C2 1.514, C5 1.342, C9 1.499
C5: C4 1.342, P6 1.820, H19 1.086
P6: C5 1.820, C7 1.843, C8 1.841
C7: P6 1.843, H20 1.091, H21 1.091, H22 1.090
C8: P6 1.841, H23 1.090, H24 1.092, H25 1.090
C9: C4 1.499, C10 1.505, C11 1.500, H26 1.083
C10: C9 1.505, C11 1.503, H27 1.080, H28 1.081
C11: C9 1.500, C10 1.503, H29 1.080, H30 1.079

Angles: C1–C2–C3 110°, C1–C2–C4 115°, C3–C2–C4 110°, C2–C4–C5 123°, C2–C4–C9 115°, C5–C4–C9 122°, C4–C5–P6 125°, C5–P6–C7 99°, C5–P6–C8 98°, C7–P6–C8 98°, C4–C9–C10 120°, C4–C9–C11 121°, C10–C9–C11 60°, C9–C10–C11 60°, C9–C11–C10 60°

C4=C5 Z: C9 and P6 on the same side

CN(C)CC(=O)O/N=C/B(O)O

23
CN(C)CC(=O)O/N=C/B(O)O
C -2.492 2.843 0.555
N -1.979 1.730 -0.224
C -1.710 2.156 -1.589
C -0.796 1.202 0.405
C -0.374 -0.140 -0.153
O -0.891 -0.769 -1.020
O 0.752 -0.527 0.539
N 1.240 -1.779 0.121
C 2.274 -2.108 0.796
B 2.892 -3.501 0.407
O 2.338 -4.261 -0.567
O 3.993 -3.916 1.079
H -1.775 3.674 0.627
H -2.736 2.509 1.562
H -3.402 3.218 0.088
H -0.953 2.955 -1.625
H -1.366 1.311 -2.178
H -2.628 2.534 -2.031
H 0.072 1.879 0.335
H -0.986 1.051 1.469
H 2.662 -1.452 1.572
H 1.566 -3.833 -0.950
H 4.297 -4.776 0.780

Bonds of each atom but hydrogen, with their lengths:
C1: N2 1.452, H13 1.100, H14 1.089, H15 1.089
N2: C1 1.452, C3 1.455, C4 1.440
C3: N2 1.455, H16 1.101, H17 1.086, H18 1.087
C4: N2 1.440, C5 1.513, H19 1.103, H20 1.091
C5: C4 1.513, O6 1.189, O7 1.377
O6: C5 1.189
O7: C5 1.377, N8 1.407
N8: O7 1.407, C9 1.278
C9: N8 1.278, B10 1.573, H21 1.088
B10: C9 1.573, O11 1.354, O12 1.355
O11: B10 1.354, H22 0.962
O12: B10 1.355, H23 0.960

Angles: C1–N2–C3 110°, C1–N2–C4 110°, C3–N2–C4 111°, N2–C4–C5 113°, C4–C5–O6 128°, C4–C5–O7 107°, O6–C5–O7 125°, C5–O7–N8 113°, O7–N8–C9 111°, N8–C9–B10 115°, C9–B10–O11 121°, C9–B10–O12 118°, O11–B10–O12 121°

N8=C9 E: O7 and B10 on opposite sides